# Geometry (calculated, gas phase, Å, at the energy minimum)

22
C11H9BrS
C 1.5281 2.8224 -0.5926
H -0.7483 0.4745 -1.4852
H 2.6035 0.1188 1.1444
H -1.2504 -2.6872 -1.7287
C -1.7061 -1.2594 1.2526
H -0.1896 2.8432 -1.8793
H 1.7689 3.8625 -0.7599
C 0.1159 0.9120 -1.0021
C 0.5919 -1.3367 0.0596
H 3.1664 2.4885 0.7540
C 2.3131 2.0499 0.2560
C 1.9972 0.7137 0.4732
S -3.2584 -2.4344 -0.3693
H -3.8199 -1.4558 1.8053
C 0.4282 2.2491 -1.2209
C 0.8990 0.1299 -0.1551
C -0.8714 -1.6366 0.1575
H 1.0925 -1.6704 0.9701
Br -1.0519 -0.3582 2.7642
H 1.0102 -1.9180 -0.7643
C -1.6069 -2.2864 -0.7941
C -3.0120 -1.6213 1.1144

Structure: Brc1cscc1Cc1ccccc1

14
C7H6S
H 2.0036 -3.1948 -1.0216
S -2.0429 0.5312 1.7967
C -0.2487 -0.6445 0.4143
H -1.4140 -1.8261 1.8538
C 0.7227 1.2541 -1.0351
H 0.5741 0.7399 -1.9843
C 0.6110 -1.6417 -0.1286
H -1.3398 2.5231 0.5758
H 1.7573 1.0878 -0.7359
C -1.1431 1.4691 0.6797
H 0.5740 2.3199 -1.1909
C -0.2171 0.7305 0.0025
C -1.1923 -0.8849 1.3809
C 1.3551 -2.4636 -0.6075

Structure: C#Cc1cscc1C

15
C7H5NOS
C 1.7527 -1.5068 -1.6127
H -1.7404 -0.8237 -2.4795
C -1.5959 -0.3346 -1.5314
H 2.6314 -1.9949 -1.9556
C 0.7486 -0.9533 -1.2327
H -2.2456 1.5190 1.3728
S -2.8620 0.5165 -0.7740
N 1.6301 0.2537 1.3571
H 2.2883 0.4391 2.0910
H 1.9072 -0.2737 0.5496
C 0.3734 0.7270 1.5209
C -1.8778 0.9315 0.5489
O 0.0366 1.3628 2.5049
C -0.6067 0.4403 0.4305
C -0.4400 -0.3029 -0.7898

Structure: C#Cc1cscc1C(N)=O

18
C9H8S
H -0.8237 1.2510 -0.9846
C -0.5477 1.6123 1.1659
H -2.6883 1.7573 0.5741
C 1.8467 0.0772 -1.2909
H 0.0214 1.1725 1.9710
C 1.3541 -2.2448 -0.6101
H -1.7784 -1.8469 0.9109
C -0.8225 -1.7586 0.4232
C 1.0245 -0.9153 -0.6850
H 3.1329 1.6847 -2.2447
C -0.8168 0.7368 -0.0330
C -1.9276 1.0735 0.9168
H -0.3670 2.6612 0.9894
C 2.5262 0.9364 -1.7991
C -0.2477 -0.6272 -0.0816
H 2.2473 -2.7159 -0.9828
S 0.1483 -3.1492 0.1851
H -2.2818 0.2950 1.5752

Structure: C#Cc1cscc1C1CC1

24
C13H10S
H 0.9099 -3.7469 -1.6098
C -0.6134 -2.9522 1.3076
H -0.8873 0.6219 -1.4567
H 0.4573 -1.3582 -2.0387
H 0.2251 -4.7732 0.5365
H 1.7672 4.3817 0.4504
C 1.5335 3.3310 0.4288
H -2.4751 4.5360 -1.5426
S 2.6237 2.1725 1.0400
C -0.4880 -1.0197 -0.1448
C 0.3922 2.7446 -0.0565
C 0.1562 -1.8050 -1.0996
H -0.9181 -3.3945 2.2457
H -1.6405 0.7646 0.1120
C 0.0288 -3.7274 0.3478
H -1.3667 -1.0058 1.8102
C 0.4102 1.3143 0.0735
C 0.4131 -3.1502 -0.8577
C -0.7257 0.4437 -0.3912
C -0.8678 -1.6074 1.0610
H 1.8468 -0.1361 0.8716
C 1.5665 0.8811 0.6543
C -0.6999 3.4590 -0.6268
C -1.6479 4.0262 -1.1150

Structure: C#Cc1cscc1Cc1ccccc1

11
C6H3FS
C 0.8002 1.1975 -0.1978
C -1.0988 0.0223 0.3327
C -1.5606 1.2857 0.5202
H 2.0262 -3.2336 -0.7330
C 0.9497 -1.2778 -0.3351
H -2.5441 1.5881 0.8312
S -0.3230 2.4203 0.1876
C 1.5209 -2.3190 -0.5464
H 1.8046 1.4451 -0.4937
F -1.8377 -1.0686 0.5169
C 0.2626 -0.0599 -0.0825

Structure: C#Cc1cscc1F